# Calculated vibrations (gas phase, harmonic)

## N#C[SiH2]CO, C2H5NOSi

Harmonic vibrations (cm^-1): 78, 100, 230, 241, 255, 362, 507, 602, 703, 723, 844, 883, 964, 1055, 1197, 1235, 1390, 1491, 2237, 2297, 2306, 3010, 3057, 3850
Zero-point energy: 177 kJ/mol
Entropy at 298.15 K (vibrations below 60 cm^-1 counted as 60): 343.0 J/(mol K)
Rotational constants (GHz): 13.104, 1.843, 1.664

## CC[C@@H]1CCC[C@@H](C)C1, C9H18

Harmonic vibrations (cm^-1): 59, 130, 152, 230, 235, 258, 300, 308, 364, 384, 444, 478, 488, 628, 760, 800, 810, 867, 872, 884, 927, 974, 987, 997, 1030, 1054, 1076, 1086, 1091, 1127, 1134, 1188, 1199, 1240, 1275, 1298, 1304, 1313, 1338, 1341, 1374, 1379, 1386, 1390, 1406, 1411, 1413, 1417, 1484, 1487, 1497, 1498, 1504, 1506, 1506, 1510, 1519, 2998, 3001, 3007, 3014, 3021, 3024, 3029, 3032, 3035, 3060, 3064, 3066, 3071, 3079, 3097, 3104, 3109, 3115
Zero-point energy: 670 kJ/mol
Entropy at 298.15 K (vibrations below 60 cm^-1 counted as 60): 398.2 J/(mol K)
Rotational constants (GHz): 2.060, 1.307, 0.948